Conformers (computed, isolated molecules, atoms numbered as in the SMILES, hydrogens last, ±0.004 eV)

C=C(C)[C@@H](CS)N=O

conformer	shape	energy above the lowest (eV)
1	C1-C2-C4-C5 127°; C2-C4-C5-S6 -66°; C4-C5-S6-H17 54°; C2-C4-N7-O8 129°	0.000
2	C1-C2-C4-C5 -27°; C2-C4-C5-S6 -69°; C4-C5-S6-H17 61°; C2-C4-N7-O8 94°	0.016
3	C1-C2-C4-C5 129°; C2-C4-C5-S6 -172°; C4-C5-S6-H17 -66°; C2-C4-N7-O8 116°	0.018
4	C1-C2-C4-C5 -19°; C2-C4-C5-S6 -166°; C4-C5-S6-H17 -74°; C2-C4-N7-O8 -120°	0.028
5	C1-C2-C4-C5 130°; C2-C4-C5-S6 -172°; C4-C5-S6-H17 -174°; C2-C4-N7-O8 114°	0.077

OCC/C(O)=C/c1ccco1

conformer	shape	energy above the lowest (eV)
1	H12-O1-C2-C3 51°; O1-C2-C3-C4 -73°; C2-C3-C4-O5 58°; C3-C4-O5-H17 -178°; C4-C6-C7-C8 179°	0.000
2	H12-O1-C2-C3 -55°; O1-C2-C3-C4 66°; C2-C3-C4-O5 72°; C3-C4-O5-H17 -177°; C4-C6-C7-C8 178°	0.003
3	H12-O1-C2-C3 -176°; O1-C2-C3-C4 -180°; C2-C3-C4-O5 -63°; C3-C4-O5-H17 180°; C4-C6-C7-C8 -179°	0.068
4	H12-O1-C2-C3 170°; O1-C2-C3-C4 -67°; C2-C3-C4-O5 56°; C3-C4-O5-H17 -14°; C4-C6-C7-C8 2°; hydrogen bond O5-H···O1 1.89 Å	0.071
5	H12-O1-C2-C3 66°; O1-C2-C3-C4 178°; C2-C3-C4-O5 -63°; C3-C4-O5-H17 179°; C4-C6-C7-C8 -180°	0.079